# Calculated geometry and vibrations of C=C[C@@H](OC/C=C\[S@@](C)=O)N(C)C, C9H17NO2S (isolated molecules, Å, at the energy minimum)

30
C9H17NO2S
C -0.53 0.63 -2.29
H 1.56 -2.06 -2.35
H -1.12 3.14 0.56
C -0.98 2.34 1.28
H -1.18 0.90 -3.12
H -1.30 2.65 2.27
H -0.29 -2.32 -0.73
H 0.64 -1.06 3.54
H -0.38 -2.10 1.60
C 0.59 -0.50 2.61
O 1.41 3.21 1.98
H 3.49 -0.83 -1.49
H -0.69 1.34 -1.47
S 0.80 2.02 1.35
N -0.84 -0.74 -1.90
H 0.87 1.32 3.62
H 2.41 -0.04 -0.20
C 0.72 0.82 2.67
O 0.04 -0.56 0.28
H -2.48 -0.24 -0.63
H -1.48 1.43 0.97
H -2.43 -1.91 -1.22
H -2.87 -0.60 -2.32
H 1.33 -1.90 1.19
C 0.07 -1.30 -0.95
C 0.40 -1.35 1.39
C 2.51 -0.72 -1.04
H 0.50 0.70 -2.61
C -2.23 -0.87 -1.49
C 1.46 -1.39 -1.50

Vibrational wavenumbers, cm⁻¹: 31, 47, 75, 86, 97, 101, 142, 166, 208, 223, 232, 239, 247, 289, 299, 310, 332, 386, 392, 438, 452, 546, 588, 633, 670, 695, 711, 816, 890, 946, 952, 958, 966, 976, 976, 992, 1024, 1044, 1074, 1096, 1099, 1121, 1122, 1137, 1190, 1215, 1235, 1275, 1311, 1316, 1332, 1365, 1376, 1399, 1438, 1442, 1448, 1458, 1469, 1474, 1489, 1503, 1509, 1510, 1525, 1683, 1694, 2975, 2983, 2986, 2997, 3009, 3045, 3079, 3091, 3122, 3145, 3146, 3150, 3150, 3165, 3167, 3171, 3246
Zero-point energy: 6.888 eV
Entropy at 298.15 K (vibrations below 60 cm^-1 counted as 60): 524.9 J/(mol K)
Rotational constants (GHz): 0.964, 0.480, 0.443